Distorted molecules, calculated forces (kJ/mol/nm, ±9) and positions (nm). Atoms in the order of the SMILES, hydrogens last

## C=CC/C=C/[C@@H]1C[C@@H]1OC(C)=O

Energy above the relaxed shape: 127.6 kJ/mol

Forces:
C1 -3650 -748 6746
C2 2379 -1276 -722
C3 -1859 1137 -596
C4 1063 1671 2092
C5 489 1837 -2588
C6 -124 733 -125
C7 -124 -1000 1304
C8 444 209 -2046
O9 -1051 -589 299
C10 2818 -842 -208
C11 -2914 -1342 -4599
O12 -1402 1057 482
H13 712 1777 -5710
H14 1765 -461 -992
H15 -593 127 792
H16 629 252 325
H17 -119 -647 186
H18 -419 -1656 -302
H19 -129 -1584 367
H20 -374 34 179
H21 -4 -15 82
H22 320 -106 -394
H23 -113 -67 1147
H24 602 525 3217
H25 569 -382 361
H26 1086 1354 704

Positions:
C1 -0.1143 0.0686 0.2276
C2 -0.0245 0.0019 0.2958
C3 0.1129 -0.0396 0.2370
C4 0.1287 0.0228 0.1010
C5 0.1480 -0.0510 -0.0048
C6 0.1705 0.0068 -0.1424
C7 0.1345 0.1554 -0.1806
C8 0.0505 0.0415 -0.2250
O9 -0.0766 0.0379 -0.1680
C10 -0.1325 -0.0879 -0.1634
C11 -0.2575 -0.0928 -0.0858
O12 -0.0703 -0.1829 -0.2098
H13 -0.1106 0.0979 0.1366
H14 -0.2141 0.0944 0.2820
H15 -0.0360 -0.0356 0.3944
H16 0.1877 -0.0072 0.3063
H17 0.1214 -0.1459 0.2256
H18 0.1423 0.1363 0.1012
H19 0.1462 -0.1552 -0.0062
H20 0.2543 -0.0353 -0.1987
H21 0.0913 0.2143 -0.1010
H22 0.1936 0.2125 -0.2485
H23 0.0521 0.0193 -0.3346
H24 -0.2513 -0.0667 0.0111
H25 -0.3278 -0.0184 -0.1320
H26 -0.3107 -0.1929 -0.1061

## CO/C(COc1ccccc1)=N/CC(C)=O

Energy above the relaxed shape: 259.5 kJ/mol

Forces:
C1 1951 -2640 -3545
O2 -1244 815 3209
C3 3896 636 -2975
C4 -1661 -4016 1824
O5 -464 1501 1272
C6 305 883 3739
C7 170 -3226 -3266
C8 -103 2595 403
C9 -456 -1361 318
C10 100 1564 132
C11 679 -2721 -2544
N12 -2447 396 4642
C13 -1851 -4244 -4739
C14 -1285 5298 3765
C15 -1333 3675 -2468
O16 2505 -4699 -2616
H17 -99 155 557
H18 -593 1223 206
H19 -1123 564 1435
H20 1450 1084 -1808
H21 -802 1799 -876
H22 425 -495 1078
H23 111 -704 -856
H24 -322 1452 129
H25 -209 266 -444
H26 -316 885 1000
H27 1740 569 -262
H28 364 2421 876
H29 -147 -501 370
H30 -206 -1766 -286
H31 968 -1409 1730

Positions:
C1 0.0424 0.2176 0.3335
O2 -0.0588 0.1581 0.2444
C3 -0.0320 0.1309 0.1220
C4 -0.1517 0.0916 0.0455
O5 -0.1276 0.0036 -0.0672
C6 -0.0892 -0.1219 -0.0352
C7 -0.0665 -0.2000 -0.1396
C8 -0.0241 -0.3371 -0.1247
C9 0.0085 -0.3849 0.0003
C10 -0.0191 -0.3056 0.1127
C11 -0.0647 -0.1690 0.1000
N12 0.0896 0.1455 0.0757
C13 0.1269 0.1269 -0.0507
C14 0.0437 0.1926 -0.1623
C15 0.0801 0.1560 -0.2998
O16 -0.0287 0.2969 -0.1223
H17 0.0830 0.3033 0.2799
H18 0.1225 0.1369 0.3351
H19 0.0031 0.2275 0.4285
H20 -0.2238 0.0353 0.1254
H21 -0.2071 0.1712 0.0108
H22 -0.0927 -0.1598 -0.2412
H23 -0.0083 -0.3932 -0.2120
H24 0.0423 -0.4925 0.0090
H25 0.0045 -0.3444 0.2126
H26 -0.0710 -0.1117 0.1868
H27 0.2265 0.1521 -0.0686
H28 0.1215 0.0071 -0.0855
H29 0.1872 0.1592 -0.3207
H30 0.0293 0.0697 -0.3295
H31 0.0331 0.2364 -0.3756

## CS(=O)(=O)[C@@H]1CC[C@@H]1[C@H]1CO1

Energy above the relaxed shape: 274.9 kJ/mol

Forces:
C1 3002 -2041 -2388
S2 -5539 10046 -12888
O3 4805 -10780 10121
O4 -205 274 1646
C5 -2399 2833 -1913
C6 194 -2100 -2210
C7 5778 2574 4285
C8 -1396 -420 2315
C9 -312 -1663 -545
C10 2085 4619 -2715
O11 -122 314 28
H12 -174 96 6
H13 -1591 894 4000
H14 -441 1063 -1205
H15 756 -1592 509
H16 -224 1101 494
H17 185 -57 211
H18 -450 -157 -404
H19 -2298 -1830 -1266
H20 96 501 -723
H21 186 160 -163
H22 -936 -1800 2823
H23 -1000 -2037 -19

Positions:
C1 -0.1887 -0.1081 -0.1436
S2 -0.0070 -0.1197 -0.1432
O3 0.0330 -0.2123 -0.0639
O4 0.0264 -0.1329 -0.2858
C5 0.0501 0.0394 -0.1000
C6 0.2020 0.0488 -0.0892
C7 0.1773 0.0293 0.0553
C8 0.0391 0.0779 0.0458
C9 -0.0569 0.0129 0.1418
C10 -0.1206 0.0756 0.2562
O11 -0.1945 0.0528 0.1364
H12 -0.2152 -0.2093 -0.1740
H13 -0.2207 -0.0853 -0.0531
H14 -0.2168 -0.0377 -0.2147
H15 -0.0032 0.1181 -0.1661
H16 0.2534 -0.0353 -0.1443
H17 0.2359 0.1463 -0.1225
H18 0.1974 -0.0688 0.0980
H19 0.2597 0.1022 0.1210
H20 0.0307 0.1831 0.0691
H21 -0.0494 -0.0958 0.1497
H22 -0.1494 0.0229 0.3360
H23 -0.0863 0.1868 0.2715

## FC(F)(F)OCC#CCCl

Energy above the relaxed shape: 67.9 kJ/mol

Forces:
F1 963 -584 36
C2 4482 -4062 -4256
F3 -6124 5621 5764
F4 3 -985 -620
O5 621 51 -985
C6 136 -105 75
C7 -35 4 35
C8 10 9 -19
C9 1 -7 8
Cl10 3 4 -5
H11 -10 3 -12
H12 -47 48 -14
H13 0 -4 -9
H14 -3 8 2

Positions:
F1 0.0744 -0.1974 0.3141
C2 -0.0263 -0.1558 0.2399
F3 -0.0980 -0.0910 0.3073
F4 -0.0970 -0.2624 0.2007
O5 0.0235 -0.0865 0.1366
C6 -0.0764 -0.0346 0.0470
C7 -0.0080 0.0372 -0.0594
C8 0.0456 0.0978 -0.1485
C9 0.1115 0.1706 -0.2555
Cl10 -0.0078 0.2387 -0.3700
H11 -0.1346 -0.1171 0.0061
H12 -0.1426 0.0323 0.1016
H13 0.1689 0.2540 -0.2163
H14 0.1767 0.1054 -0.3128

## C#CC/C=C\Cc1ccc(Cl)cc1

Energy above the relaxed shape: 723.6 kJ/mol

Forces:
C1 -3410 17118 -8314
C2 1791 -11134 5112
C3 -1125 -5520 -500
C4 2670 -378 395
C5 4066 -256 -1951
C6 -6407 557 565
C7 2050 495 784
C8 -3409 6362 411
C9 2506 -4478 -1298
C10 11198 -12569 -16656
Cl11 -49 -103 -296
C12 -14101 18395 18204
C13 -1458 1615 -999
H14 907 -3117 2208
H15 1696 2271 1101
H16 -509 521 826
H17 -1718 -206 -736
H18 -2090 630 1376
H19 836 -1079 515
H20 1916 -449 66
H21 2080 -6750 2045
H22 -375 658 -46
H23 1133 -1548 -688
H24 1804 -1033 -2121

Positions:
C1 -0.2016 0.2953 0.1594
C2 -0.1856 0.1955 0.2010
C3 -0.1518 0.0727 0.2529
C4 -0.0073 0.0423 0.2505
C5 0.0567 -0.0526 0.1810
C6 0.0252 -0.1441 0.0668
C7 0.0404 -0.0994 -0.0735
C8 0.1167 -0.1816 -0.1638
C9 0.1392 -0.1305 -0.2826
C10 0.0971 -0.0071 -0.3108
Cl11 0.1493 0.0459 -0.4757
C12 0.0466 0.0697 -0.2497
C13 0.0109 0.0281 -0.1053
H14 -0.2277 0.3961 0.0967
H15 -0.2147 -0.0186 0.1936
H16 -0.1842 0.0501 0.3522
H17 0.0693 0.0950 0.3173
H18 0.1753 -0.0557 0.1734
H19 0.0500 -0.2457 0.0780
H20 -0.0954 -0.1479 0.0710
H21 0.1351 -0.2657 -0.1260
H22 0.1977 -0.1923 -0.3519
H23 0.0044 0.1746 -0.2631
H24 -0.0555 0.0912 -0.0276

## S[C@@H](Cl)CCOc1ccccc1

Energy above the relaxed shape: 28.8 kJ/mol

Forces:
S1 -193 -471 426
C2 -226 262 -220
Cl3 -310 0 82
C4 1104 -788 -153
C5 1019 654 -36
O6 -157 49 434
C7 -114 163 -1296
C8 767 -3292 -1075
C9 -510 1168 74
C10 547 -927 1516
C11 -88 1366 837
C12 -1046 1574 -1006
H13 345 435 -202
H14 86 -134 -39
H15 -534 346 41
H16 -8 109 36
H17 -464 -488 337
H18 -658 24 -380
H19 -475 2493 929
H20 508 -541 666
H21 -351 -63 -1226
H22 192 -878 -480
H23 565 -1063 737

Positions:
S1 0.0778 -0.0035 0.4721
C2 0.0016 0.0071 0.3111
Cl3 -0.1701 0.0567 0.3213
C4 0.0766 0.1090 0.2273
C5 0.0295 0.1134 0.0837
O6 0.0515 -0.0139 0.0258
C7 0.0094 -0.0318 -0.1015
C8 -0.0478 0.0705 -0.1807
C9 -0.0804 0.0415 -0.3151
C10 -0.0594 -0.0828 -0.3694
C11 -0.0046 -0.1851 -0.2891
C12 0.0325 -0.1599 -0.1568
H13 -0.0019 -0.1034 0.5194
H14 -0.0003 -0.0892 0.2622
H15 0.1832 0.0765 0.2275
H16 0.0691 0.2074 0.2724
H17 0.0886 0.1906 0.0284
H18 -0.0742 0.1411 0.0849
H19 -0.0573 0.1642 -0.1435
H20 -0.1279 0.1194 -0.3789
H21 -0.0873 -0.1073 -0.4672
H22 0.0068 -0.2828 -0.3267
H23 0.0745 -0.2326 -0.0949